Geometry of NS(=O)(=O)[C@H]1CCC[C@H](Cl)S[C@@]1(C(F)F)[C@@](O)(B(O)O)[C@H]1C[C@@H]1F, C11H18BClF3NO5S2, computed (gas phase, Å, at the energy minimum)

Rotational constants (GHz): 0.264, 0.191, 0.152

42
NS(=O)(=O)[C@H]1CCC[C@H](Cl)S[C@@]1(C(F)F)[C@@](O)(B(O)O)[C@H]1C[C@@H]1F
N 1.7209 2.3003 -1.7589
S 0.1502 2.2657 -1.3355
O -0.2366 3.6162 -1.0869
O -0.5725 1.4683 -2.2957
C 0.0616 1.3911 0.2312
C -1.4079 1.5637 0.6998
C -1.5197 2.1887 2.0855
C -1.3339 1.1699 3.1940
C -0.0151 0.4136 3.1902
Cl 1.3358 1.5454 3.5160
S 0.2274 -0.8284 1.8871
C 0.6132 -0.0622 0.2410
C 2.1553 -0.0369 0.1219
F 2.6892 0.8259 1.0163
F 2.6824 -1.2579 0.3954
C 0.0093 -1.0169 -0.8747
O -1.4146 -0.8717 -0.9447
B 0.5449 -0.8924 -2.3958
O 1.8256 -0.5360 -2.7308
O -0.2582 -1.3063 -3.4053
C 0.2452 -2.4895 -0.5392
C -0.7317 -3.3123 0.2876
C -0.5742 -3.5688 -1.1624
F 0.0933 -4.6977 -1.5518
H 2.0475 3.2427 -1.9070
H 1.9577 1.6337 -2.4817
H 0.7126 1.9811 0.8778
H -1.9008 0.5961 0.6938
H -1.9366 2.2007 -0.0083
H -2.5136 2.6239 2.1949
H -0.8065 3.0080 2.1903
H -1.4220 1.6583 4.1659
H -2.1234 0.4175 3.1274
H -0.0093 -0.2646 4.0435
H 2.5003 0.2462 -0.8606
H -1.5773 -0.0362 -1.4020
H 1.9720 -0.7051 -3.6664
H -1.1422 -1.5138 -3.0949
H 1.2789 -2.7683 -0.4049
H -1.6479 -2.8390 0.6022
H -0.2900 -4.0168 0.9755
H -1.3895 -3.3362 -1.8297